Relaxed molecules: computed positions (Å); atoms in the order of the SMILES, hydrogens last

COC=C=Cc1ccc([N+](=O)[O-])cc1

Double bonds: C3=C4, C4=C5, N10=O11
Aromatic bonds: C6:C7, C6:C14, C7:C8, C8:C9, C9:C13, C13:C14

Positions:
C1 -1.00 2.61 2.76
O2 -0.19 1.87 3.66
C3 0.79 1.15 3.05
C4 1.04 1.10 1.77
C5 1.30 1.01 0.48
C6 0.71 0.01 -0.42
C7 1.05 0.03 -1.78
C8 0.52 -0.89 -2.66
C9 -0.37 -1.84 -2.18
N10 -0.95 -2.81 -3.10
O11 -1.74 -3.63 -2.65
O12 -0.60 -2.76 -4.27
C13 -0.74 -1.88 -0.84
C14 -0.19 -0.96 0.03
H15 -1.75 3.12 3.36
H16 -0.41 3.34 2.21
H17 -1.49 1.94 2.05
H18 1.39 0.60 3.77
H19 2.00 1.70 0.03
H20 1.75 0.77 -2.14
H21 0.77 -0.89 -3.71
H22 -1.43 -2.63 -0.50
H23 -0.46 -0.97 1.08

COC[C@@H](F)CC(C)C

Positions:
C1 0.01 0.10 -3.78
O2 -0.22 -0.17 -2.41
C3 0.97 -0.56 -1.76
C4 0.64 -0.84 -0.31
F5 1.80 -1.35 0.27
C6 0.19 0.39 0.44
C7 -0.08 0.16 1.93
C8 -0.39 1.49 2.60
C9 -1.21 -0.83 2.16
H10 0.72 0.92 -3.91
H11 0.39 -0.79 -4.30
H12 -0.95 0.38 -4.21
H13 1.73 0.24 -1.82
H14 1.39 -1.46 -2.22
H15 -0.11 -1.63 -0.27
H16 0.97 1.15 0.33
H17 -0.71 0.77 -0.05
H18 0.83 -0.24 2.38
H19 -0.55 1.37 3.67
H20 0.42 2.21 2.45
H21 -1.30 1.93 2.18
H22 -0.98 -1.82 1.76
H23 -2.13 -0.48 1.68
H24 -1.42 -0.94 3.22

O=C(CCl)O/N=C\[C@@H]1CO1

Double bonds: O1=C2, N6=C7

Positions:
O1 0.09 1.21 -2.94
C2 0.62 0.55 -2.10
C3 2.00 -0.07 -2.18
Cl4 2.77 0.30 -3.72
O5 -0.08 0.32 -0.94
N6 0.65 -0.47 -0.01
C7 -0.07 -0.67 1.03
C8 -1.45 -0.21 1.28
C9 -1.76 0.40 2.58
O10 -2.12 -0.95 2.30
H11 1.92 -1.15 -2.08
H12 2.62 0.30 -1.37
H13 0.41 -1.26 1.80
H14 -2.05 0.05 0.42
H15 -0.97 0.53 3.31
H16 -2.58 1.10 2.63

CC(=O)c1cc(CCO)[nH]n1

Double bond: C2=O3
Aromatic bonds: C4:C5, C4:N11, C5:C6, C6:N10, N10:N11

Positions:
C1 2.98 0.72 2.39
C2 1.84 1.47 1.77
O3 1.70 2.67 1.89
C4 0.85 0.69 0.99
C5 -0.30 1.17 0.34
C6 -0.87 0.06 -0.23
C7 -2.11 -0.11 -1.05
C8 -1.87 -0.89 -2.34
O9 -1.50 -2.22 -1.98
N10 -0.06 -0.98 0.09
N11 0.99 -0.63 0.83
H12 3.62 1.41 2.92
H13 2.60 -0.05 3.06
H14 3.55 0.20 1.62
H15 -0.65 2.19 0.31
H16 -2.50 0.87 -1.30
H17 -2.87 -0.64 -0.47
H18 -1.08 -0.41 -2.92
H19 -2.79 -0.89 -2.93
H20 -1.33 -2.71 -2.78
H21 -0.17 -1.93 -0.23